Reaction thermochemistry (calculated, isolated molecules, 298.15 K, from a machine-learned potential, ±0.9 kcal/mol)

reaction: type | reaction enthalpy (kcal/mol) | Gibbs energy of reaction (kcal/mol)
- CC(=O)OC1CN(c2ccccc2)CCO1 + ClCl = O=C(CCl)OC1CN(c2ccccc2)CCO1 + Cl: chlorination of a saturated carbon | -22.1 | -21.4